Vibrations, computed (gas phase, harmonic):

**COC(=O)CNC(=O)CC(C)(C)C, C9H17NO3**

Harmonic vibrations (cm^-1): 15, 35, 51, 62, 103, 140, 149, 172, 205, 226, 244, 257, 277, 288, 306, 336, 368, 394, 412, 426, 480, 509, 592, 635, 691, 754, 811, 904, 912, 941, 954, 955, 966, 1012, 1026, 1031, 1058, 1063, 1138, 1186, 1194, 1219, 1234, 1244, 1253, 1280, 1282, 1320, 1354, 1402, 1407, 1414, 1433, 1481, 1484, 1486, 1490, 1492, 1498, 1498, 1508, 1511, 1514, 1523, 1549, 1731, 1796, 3021, 3024, 3031, 3036, 3053, 3069, 3086, 3094, 3096, 3100, 3101, 3104, 3107, 3136, 3152, 3187, 3633
Zero-point energy: 680 kJ/mol
Entropy at 298.15 K (vibrations below 60 cm^-1 counted as 60): 519.8 J/(mol K)
Rotational constants (GHz): 1.940, 0.307, 0.288

**O=[N+]([O-])c1ccc([C@@H]2CC[C@@H]2CCl)cc1, C11H12ClNO2**

Harmonic vibrations (cm^-1): 30, 43, 57, 88, 112, 156, 179, 206, 269, 304, 327, 357, 418, 425, 461, 528, 544, 621, 636, 672, 710, 756, 762, 770, 788, 851, 863, 870, 891, 913, 956, 986, 988, 997, 1015, 1035, 1054, 1091, 1129, 1135, 1143, 1175, 1204, 1207, 1233, 1254, 1265, 1272, 1288, 1296, 1326, 1345, 1372, 1386, 1394, 1448, 1488, 1491, 1509, 1536, 1583, 1648, 1653, 3063, 3075, 3075, 3082, 3092, 3123, 3136, 3142, 3196, 3201, 3234, 3235
Zero-point energy: 563 kJ/mol
Entropy at 298.15 K (vibrations below 60 cm^-1 counted as 60): 484.7 J/(mol K)
Rotational constants (GHz): 0.925, 0.307, 0.258

**O=CNC(=S)NC(F)F, C3H4F2N2OS**

Harmonic vibrations (cm^-1): 38, 80, 108, 149, 234, 270, 339, 438, 460, 573, 615, 640, 663, 706, 762, 921, 1032, 1078, 1116, 1136, 1207, 1223, 1353, 1385, 1427, 1436, 1554, 1577, 1763, 3043, 3167, 3447, 3618
Zero-point energy: 225 kJ/mol
Entropy at 298.15 K (vibrations below 60 cm^-1 counted as 60): 394.7 J/(mol K)
Rotational constants (GHz): 1.588, 1.091, 0.711

**C#Cc1nsc([C@@](C)(CC#N)CNC(=O)[C@@H](N)CN)n1, C12H16N6OS**

Harmonic vibrations (cm^-1): 14, 25, 33, 43, 66, 82, 94, 110, 124, 132, 150, 196, 206, 235, 246, 260, 273, 286, 299, 317, 340, 352, 378, 391, 398, 401, 417, 510, 518, 544, 567, 575, 591, 646, 656, 662, 673, 694, 739, 745, 791, 836, 845, 856, 866, 911, 927, 944, 950, 975, 994, 1000, 1013, 1069, 1096, 1115, 1137, 1170, 1185, 1197, 1214, 1230, 1247, 1303, 1320, 1331, 1347, 1351, 1354, 1393, 1405, 1417, 1422, 1435, 1467, 1482, 1496, 1498, 1504, 1521, 1562, 1650, 1658, 1732, 2186, 2295, 3042, 3043, 3059, 3059, 3067, 3097, 3107, 3121, 3126, 3140, 3462, 3478, 3513, 3582, 3585, 3600
Zero-point energy: 746 kJ/mol
Entropy at 298.15 K (vibrations below 60 cm^-1 counted as 60): 625.2 J/(mol K)
Rotational constants (GHz): 0.621, 0.160, 0.145